A distorted molecule, calculated positions (Å) and forces (eV/Å, ±0.009). Atoms in the order of the SMILES, hydrogens last

C[Si](C)(C)[C@H](O)[C@@H](O)CC(F)(F)F

Energy above the relaxed shape: 4.883 eV

28
positions, forces
C -2.515 -0.210 -0.280 4.370 0.540 5.013
Si -0.898 -0.151 -1.211 0.639 -2.719 1.099
C -0.078 -1.941 -1.124 -3.608 1.339 -0.651
C -1.250 0.377 -2.895 -0.078 -7.586 -1.672
C 0.483 0.999 -0.570 -2.577 -1.003 2.826
O 1.274 1.185 -1.634 4.735 2.520 -0.542
C 1.319 0.530 0.681 -1.681 -1.894 -2.220
O 2.227 1.508 0.827 -5.236 5.454 -6.125
C 0.510 0.447 1.913 -5.642 -5.484 -1.937
C 1.027 -0.321 3.055 -5.521 -0.882 -2.495
F 0.371 -0.212 4.186 -3.784 -1.353 1.407
F 1.156 -1.581 2.692 0.724 -1.383 0.547
F 2.022 0.245 3.397 10.974 3.111 1.562
H -3.212 -0.667 -0.832 -2.854 -1.621 -1.661
H -2.673 0.815 -0.059 -1.001 1.132 -0.054
H -2.351 -0.645 0.850 -0.700 0.497 -2.915
H -0.700 -2.648 -1.720 -0.017 0.232 0.920
H 0.774 -1.910 -1.693 2.714 0.080 -0.637
H -0.022 -2.166 -0.074 0.425 -0.564 0.146
H -0.301 0.316 -3.361 1.168 -0.289 -0.743
H -1.945 -0.371 -3.552 1.395 1.925 1.789
H -1.471 1.297 -3.007 -2.279 6.433 -0.720
H -0.054 1.917 -0.266 0.357 0.255 0.184
H 2.092 1.742 -1.247 -2.428 -1.738 -1.507
H 1.826 -0.440 0.381 -0.678 0.768 0.515
H 2.836 1.242 1.321 8.283 -3.125 6.454
H 0.132 1.298 2.259 -0.823 4.078 1.162
H -0.618 -0.125 1.685 3.120 1.278 0.259